## Geometry of CC(C)(C)/N=C/C=C/[SiH3], C7H15NSi, calculated (gas phase, Å, at the energy minimum)

Rotational constants (GHz): 3.937, 0.430, 0.425

24
CC(C)(C)/N=C/C=C/[SiH3] C7H15NSi
C -1.3065 -0.6477 1.9224
C -0.0262 0.1729 1.8132
C 1.0931 -0.5098 2.5960
C -0.2616 1.5740 2.3723
N 0.4922 0.3626 0.4550
C -0.1157 -0.1277 -0.5497
C 0.4140 0.0663 -1.8977
C -0.1874 -0.4264 -2.9935
Si 0.4779 -0.1904 -4.7074
H -2.1331 -0.1801 1.3862
H -1.5927 -0.7250 2.9708
H -1.1709 -1.6594 1.5392
H 1.2764 -1.5111 2.2061
H 2.0129 0.0657 2.5102
H 0.8231 -0.5915 3.6489
H -1.0508 2.0798 1.8161
H 0.6479 2.1666 2.2927
H -0.5574 1.5178 3.4201
H -1.0399 -0.7069 -0.4764
H 1.3334 0.6377 -1.9609
H -1.1066 -0.9888 -2.8446
H -0.5000 0.5263 -5.5506
H 0.7512 -1.4961 -5.3412
H 1.7266 0.5912 -4.6271